# Conformers, calculated (gas phase, atoms numbered as in the SMILES, hydrogens last, ±0.4 kJ/mol)

## CC(=O)N[C@H]1CCCCC[C@@](B(O)O)(N(C)CN)N1

conformer	shape	energy above the lowest (kJ/mol)
1	C1-C2-N4-C5 -12°; C2-N4-C5-C6 162°; C10-C11-B12-O13 -90°; C11-B12-O13-H35 174°; C11-B12-O14-H36 8°; hydrogen bond O14-H···N15 2.07 Å	0.00
2	C1-C2-N4-C5 170°; C2-N4-C5-C6 163°; C10-C11-B12-O13 159°; C11-B12-O13-H35 166°; C11-B12-O14-H36 -159°; hydrogen bond N19-H···N18 2.19 Å	11.10
3	C1-C2-N4-C5 -173°; C2-N4-C5-C6 69°; C10-C11-B12-O13 -156°; C11-B12-O13-H35 12°; C11-B12-O14-H36 -8°	18.35
4	C1-C2-N4-C5 168°; C2-N4-C5-C6 86°; C10-C11-B12-O13 -136°; C11-B12-O13-H35 -179°; C11-B12-O14-H36 176°	19.72
5	C1-C2-N4-C5 -165°; C2-N4-C5-C6 -65°; C10-C11-B12-O13 23°; C11-B12-O13-H35 -8°; C11-B12-O14-H36 -174°	21.42

## CC(=O)N[C@H]1CCCCC[C@H]1NC(=O)NC1CCCCC1

conformer	shape	energy above the lowest (kJ/mol)
1	C1-C2-N4-C5 176°; C2-N4-C5-C6 74°; C10-C11-N12-C13 -141°; C11-N12-C13-O14 -15°; N12-C13-N15-C16 165°; N15 on C16 equatorial; hydrogen bond N4-H···O14 1.92 Å	0.00
2	C1-C2-N4-C5 176°; C2-N4-C5-C6 77°; C10-C11-N12-C13 -144°; C11-N12-C13-O14 -13°; N12-C13-N15-C16 166°; N15 on C16 axial; hydrogen bond N4-H···O14 1.93 Å	0.18
3	C1-C2-N4-C5 179°; C2-N4-C5-C6 172°; C10-C11-N12-C13 -120°; C11-N12-C13-O14 166°; N12-C13-N15-C16 -178°; N15 on C16 equatorial; hydrogen bond N15-H···O3 2.29 Å	13.61
4	C1-C2-N4-C5 -178°; C2-N4-C5-C6 82°; C10-C11-N12-C13 -161°; C11-N12-C13-O14 6°; N12-C13-N15-C16 -170°; hydrogen bond N4-H···O14 1.98 Å	19.03
5	C1-C2-N4-C5 175°; C2-N4-C5-C6 74°; C10-C11-N12-C13 -140°; C11-N12-C13-O14 -18°; N12-C13-N15-C16 166°; hydrogen bond N4-H···O14 1.92 Å	25.41

## CC(=O)NC1CCCCCCC1

conformer	shape	energy above the lowest (kJ/mol)
1	C1-C2-N4-C5 -179°; C2-N4-C5-C6 -156°	0.00
2	C1-C2-N4-C5 180°; C2-N4-C5-C6 157°	1.18
3	C1-C2-N4-C5 179°; C2-N4-C5-C6 161°	4.15
4	C1-C2-N4-C5 -178°; C2-N4-C5-C6 -159°	4.23
5	C1-C2-N4-C5 -179°; C2-N4-C5-C6 77°	6.18

## CC(=O)N[C@H]1CCCCCC[C@H]1Br

conformer	shape	energy above the lowest (kJ/mol)
1	C1-C2-N4-C5 171°; C2-N4-C5-C6 153°	0.00
2	C1-C2-N4-C5 171°; C2-N4-C5-C6 155°	3.73
3	C1-C2-N4-C5 -174°; C2-N4-C5-C6 -53°	4.98
4	C1-C2-N4-C5 170°; C2-N4-C5-C6 80°	6.77
5	C1-C2-N4-C5 169°; C2-N4-C5-C6 76°	7.72

## CC(=O)N[C@H]1CCCCCC[C@@H]1Br

conformer	shape	energy above the lowest (kJ/mol)
1	C1-C2-N4-C5 170°; C2-N4-C5-C6 75°	0.00
2	C1-C2-N4-C5 -171°; C2-N4-C5-C6 -62°	0.67
3	C1-C2-N4-C5 173°; C2-N4-C5-C6 77°	6.84
4	C1-C2-N4-C5 -172°; C2-N4-C5-C6 -63°	9.12
5	C1-C2-N4-C5 -170°; C2-N4-C5-C6 -65°	12.52

## CC(=O)N[C@H]1CCCCCC[C@@H]1CCCc1ccccc1

conformer	shape	energy above the lowest (kJ/mol)
1	C1-C2-N4-C5 173°; C2-N4-C5-C6 90°; C11-C12-C13-C14 69°; C12-C13-C14-C15 176°; C13-C14-C15-C16 -63°	0.00
2	C1-C2-N4-C5 -179°; C2-N4-C5-C6 82°; C11-C12-C13-C14 66°; C12-C13-C14-C15 179°; C13-C14-C15-C16 178°	2.72
3	C1-C2-N4-C5 -179°; C2-N4-C5-C6 153°; C11-C12-C13-C14 165°; C12-C13-C14-C15 -178°; C13-C14-C15-C16 -177°	5.39
4	C1-C2-N4-C5 -175°; C2-N4-C5-C6 102°; C11-C12-C13-C14 65°; C12-C13-C14-C15 176°; C13-C14-C15-C16 -61°	8.39
5	C1-C2-N4-C5 176°; C2-N4-C5-C6 147°; C11-C12-C13-C14 59°; C12-C13-C14-C15 74°; C13-C14-C15-C16 -70°	9.34